Calculated bond strengths (isolated molecules, 298.15 K, machine-learned potential, ±1.9 kJ/mol)

SCc1ccncc1

bond	radicals formed	bond dissociation enthalpy (kJ/mol)
C-H	SCc1[c]cncc1 + [H] (hydrogen atom)	475
C-H	SCc1c[c]ncc1 + [H] (hydrogen atom)	448
C-C	[CH2]S + [c]1ccncc1	401
S-H	[S]Cc1ccncc1 + [H] (hydrogen atom)	367
C-H	S[CH]c1ccncc1 + [H] (hydrogen atom)	351
C-S	[SH] (sulfanyl radical) + [CH2]c1ccncc1	263

[SiH3]CS

bond	radicals formed	bond dissociation enthalpy (kJ/mol)
Si-H	[SiH2]CS + [H] (hydrogen atom)	384
C-H	[SiH3][CH]S + [H] (hydrogen atom)	374
S-H	[SiH3]C[S] + [H] (hydrogen atom)	354
C-Si	[SiH3] + [CH2]S	334
C-S	[CH2][SiH3] + [SH] (sulfanyl radical)	301

C#CCCS(N)(=O)=O

bond	radicals formed	bond dissociation enthalpy (kJ/mol)
C-H	[C]#CCCS(N)(=O)=O + [H] (hydrogen atom)	559
C-C	[C]#C + [CH2]CS(N)(=O)=O	518
N-H	C#CCCS([NH])(=O)=O + [H] (hydrogen atom)	444
C-H	C#CC[CH]S(N)(=O)=O + [H] (hydrogen atom)	426
C-H	C#C[CH]CS(N)(=O)=O + [H] (hydrogen atom)	372
C-C	C#C[CH2] + [CH2]S(N)(=O)=O	339
N-S	C#CCC[S](=O)=O + [NH2] (amino radical)	327
C-S	C#CC[CH2] + N[S](=O)=O	316

C#CCS(N)(=O)=O

bond	radicals formed	bond dissociation enthalpy (kJ/mol)
C-H	[C]#CCS(N)(=O)=O + [H] (hydrogen atom)	561
C-C	[C]#C + [CH2]S(N)(=O)=O	522
N-H	C#CCS([NH])(=O)=O + [H] (hydrogen atom)	448
C-H	C#C[CH]S(N)(=O)=O + [H] (hydrogen atom)	383
N-S	C#CC[S](=O)=O + [NH2] (amino radical)	328
C-S	C#C[CH2] + N[S](=O)=O	255

C=CCCS(N)(=O)=O

bond	radicals formed	bond dissociation enthalpy (kJ/mol)
C-H	[CH]=CCCS(N)(=O)=O + [H] (hydrogen atom)	464
C-H	C=[C]CCS(N)(=O)=O + [H] (hydrogen atom)	453
N-H	C=CCCS([NH])(=O)=O + [H] (hydrogen atom)	444
C-H	C=CC[CH]S(N)(=O)=O + [H] (hydrogen atom)	421
C-C	[CH]=C (vinyl radical) + [CH2]CS(N)(=O)=O	418
C-H	C=C[CH]CS(N)(=O)=O + [H] (hydrogen atom)	358
C-C	[CH2]C=C (allyl radical) + [CH2]S(N)(=O)=O	327
N-S	C=CCC[S](=O)=O + [NH2] (amino radical)	325
C-S	[CH2]CC=C + N[S](=O)=O	317

C=CCS(N)(=O)=O

bond	radicals formed	bond dissociation enthalpy (kJ/mol)
C-H	[CH]=CCS(N)(=O)=O + [H] (hydrogen atom)	467
C-H	C=[C]CS(N)(=O)=O + [H] (hydrogen atom)	461
N-H	C=CCS([NH])(=O)=O + [H] (hydrogen atom)	445
C-C	[CH]=C (vinyl radical) + [CH2]S(N)(=O)=O	432
C-H	C=C[CH]S(N)(=O)=O + [H] (hydrogen atom)	367
N-S	C=CC[S](=O)=O + [NH2] (amino radical)	326
C-S	[CH2]C=C (allyl radical) + N[S](=O)=O	254